Heart cut from silicon carbide, C17H38Si17, heated, 1.5 ps at each temperature, calculated:

temperature (K)  bonds left from before heating  pieces  outcome
300              100%                            1       holds its shape
700              100%                            1       holds its shape
1100             100%                            1       holds its shape
1600             100%                            1       holds its shape
2200             100%                            1       holds its shape

* * *

Ladder cut from silver, Ag46:

Root-mean-square spreads of the atoms along three axes (Å): as cut 6.0 × 4.1 × 0.9, relaxed 3.5 × 2.7 × 1.6

Energy released: 27.1 eV, error not measured

* * *

Pretzel cut from germanium, Ge93H138, heated, 1.5 ps at each temperature:

| temperature (K) | bonds left from before heating | pieces | outcome |
| --- | --- | --- | --- |
| 300 | 100% | 1 | holds its shape |
| 700 | 100% | 1 | holds its shape |
| 1100 | 100% | 1 | holds its shape |
| 1600 | 100% | 1 | holds its shape |
| 2200 | 98% | 2 | loses a piece |

Pieces at the end of 2200 K: Ge93H136 and H2

* * *

Wagon cut from table salt, Na32Cl32:

Root-mean-square spreads of the atoms along three axes (Å): as cut 4.9 × 4.5 × 2.3, relaxed 5.0 × 2.9 × 2.5

Energy released: 19.5 eV, ±2%